Distorted molecules, calculated forces (eV/Å, ±0.009) and positions (Å). Atoms in the order of the SMILES, hydrogens last

CC(=O)CC1=C[C@H]1N

Energy above the relaxed shape: 6.568 eV

C1: force (3.165, -0.307, -9.546); at (-0.892, 1.979, -0.371)
C2: force (-7.690, -0.868, 13.873); at (-0.472, 1.437, 0.729)
O3: force (4.500, -0.518, -4.869); at (-1.455, 1.547, 1.820)
C4: force (5.016, -2.701, 1.447); at (0.631, 0.706, 1.142)
C5: force (-0.840, 8.036, 4.638); at (0.842, -0.682, 0.424)
C6: force (1.629, -3.576, -1.007); at (0.912, -1.907, 0.626)
C7: force (-14.898, -2.816, 7.586); at (0.776, -1.267, -0.793)
N8: force (3.788, 4.446, 3.186); at (-0.772, -1.455, -1.369)
H9: force (-1.562, 1.130, 0.137); at (-1.862, 2.322, -0.436)
H10: force (-2.357, -1.072, 0.601); at (0.017, 2.587, -0.877)
H11: force (-0.222, 2.649, 0.330); at (-0.865, 0.868, -0.985)
H12: force (1.028, -0.235, -0.166); at (1.426, 1.367, 0.800)
H13: force (-1.357, 0.292, -2.713); at (0.866, 0.589, 2.312)
H14: force (-0.502, -0.007, 0.282); at (1.289, -2.806, 1.068)
H15: force (10.903, -0.686, -11.101); at (1.388, -1.316, -1.392)
H16: force (-0.608, -2.980, -2.163); at (-0.779, -2.115, -2.040)
H17: force (0.007, -0.789, -0.513); at (-1.360, -1.499, -0.545)

O=C(O)C[C@H]1CCC=C[C@@H]1c1ccncc1

Energy above the relaxed shape: 7.930 eV

O1: force (-10.214, -2.173, -1.845); at (-1.272, 2.890, -0.893)
C2: force (10.301, 3.718, 2.670); at (-0.171, 2.911, -0.778)
O3: force (-3.071, 4.270, -1.054); at (0.427, 4.123, -0.505)
C4: force (0.664, 6.628, -1.246); at (0.976, 1.934, -0.644)
C5: force (-1.885, -13.187, -0.215); at (0.440, 0.739, -0.709)
C6: force (1.663, 4.386, 3.163); at (1.512, -0.475, -1.120)
C7: force (7.222, -0.962, -2.893); at (2.516, -0.399, 0.121)
C8: force (1.529, 0.670, -3.051); at (2.107, -0.460, 1.550)
C9: force (-2.957, -0.156, -3.647); at (0.876, -0.089, 1.672)
C10: force (7.380, 6.905, 0.062); at (-0.366, 0.139, 0.643)
C11: force (-6.031, -5.336, -1.770); at (-1.201, -0.902, 0.392)
C12: force (3.792, 4.672, 1.932); at (-0.999, -2.334, 0.586)
C13: force (4.179, -3.325, 2.428); at (-1.980, -3.210, 0.323)
N14: force (-6.577, -4.175, -2.180); at (-3.078, -2.812, -0.085)
C15: force (0.493, 6.305, -0.211); at (-3.456, -1.670, -0.434)
C16: force (0.251, 0.627, -1.044); at (-2.505, -0.630, -0.149)
H17: force (3.753, -3.552, 0.842); at (-0.426, 4.915, -0.673)
H18: force (0.749, 0.400, 2.596); at (1.527, 2.185, 0.187)
H19: force (0.109, -0.351, -1.162); at (1.716, 2.245, -1.360)
H20: force (-1.834, 0.806, -1.393); at (-0.195, 0.509, -1.500)
H21: force (-0.934, -0.648, -1.036); at (1.171, -1.474, -1.002)
H22: force (-0.739, -1.441, 1.308); at (2.031, -0.069, -2.063)
H23: force (-2.935, -1.576, 0.464); at (3.454, 0.471, -0.038)
H24: force (-2.122, 1.338, 0.547); at (3.368, -1.259, -0.084)
H25: force (-0.654, -0.030, -0.049); at (2.884, -0.600, 2.304)
H26: force (-2.588, 0.121, 6.552); at (0.441, -0.110, 2.517)
H27: force (0.011, -2.011, 0.260); at (-0.827, 1.158, 0.927)
H28: force (-0.868, -0.997, -0.907); at (-0.049, -2.456, 1.171)
H29: force (-0.708, 1.302, -0.634); at (-1.768, -4.295, 0.608)
H30: force (1.937, -1.876, 0.981); at (-4.483, -1.252, -0.869)
H31: force (0.083, -0.347, 0.533); at (-2.734, 0.392, -0.494)

C[S@](=O)[C@@H](C=O)/C=C\CC(=O)O

Energy above the relaxed shape: 2.042 eV

C1: force (0.303, 0.156, -0.371); at (-1.133, -1.645, -1.542)
S2: force (2.989, 2.608, -1.627); at (-1.626, 0.026, -1.147)
O3: force (-4.603, -3.153, 2.065); at (-0.274, 1.188, -1.917)
C4: force (0.330, 0.587, -0.220); at (-1.264, 0.036, 0.659)
C5: force (-0.231, -0.175, -0.143); at (-2.397, -0.609, 1.419)
O6: force (0.031, 0.069, 0.033); at (-3.165, -1.398, 0.923)
C7: force (0.068, -0.117, 0.016); at (0.041, -0.592, 1.035)
C8: force (-0.014, 0.159, 0.006); at (1.231, 0.019, 1.035)
C9: force (-0.072, -0.014, 0.056); at (1.529, 1.431, 0.637)
C10: force (-0.117, -0.139, -0.739); at (2.562, 1.416, -0.489)
O11: force (0.211, 0.066, 0.246); at (3.733, 1.589, -0.282)
O12: force (1.826, 0.142, 0.593); at (2.092, 1.152, -1.705)
H13: force (0.028, -0.022, 0.020); at (-1.283, -1.753, -2.613)
H14: force (-0.048, 0.123, 0.060); at (-1.771, -2.335, -0.994)
H15: force (-0.046, -0.015, -0.005); at (-0.081, -1.773, -1.294)
H16: force (0.021, -0.033, 0.037); at (-1.255, 1.107, 0.879)
H17: force (0.090, 0.017, -0.040); at (-2.468, -0.337, 2.485)
H18: force (-0.020, -0.019, 0.005); at (0.002, -1.638, 1.314)
H19: force (0.001, -0.020, 0.010); at (2.092, -0.567, 1.334)
H20: force (0.028, -0.016, -0.019); at (0.634, 1.958, 0.311)
H21: force (0.013, -0.022, 0.032); at (1.992, 1.960, 1.467)
H22: force (-0.787, -0.182, -0.015); at (1.117, 1.038, -1.695)

COC(CCl)(Cc1ccc(C(F)(F)F)cc1)OC

Energy above the relaxed shape: 4.497 eV

C1: force (-2.497, 2.281, -0.129); at (-1.796, -0.694, -2.642)
O2: force (2.302, 1.704, 1.154); at (-1.565, -0.792, -1.278)
C3: force (-2.963, -2.869, 0.728); at (-1.633, 0.488, -0.535)
C4: force (0.651, -0.553, -2.397); at (-0.977, 1.658, -1.120)
Cl5: force (-0.244, -1.035, -1.428); at (-1.024, 3.124, -0.024)
C6: force (-0.021, 1.802, -0.584); at (-1.150, 0.075, 0.841)
C7: force (4.151, 4.303, 2.621); at (0.319, -0.152, 0.804)
C8: force (-6.713, 1.456, 1.497); at (1.094, -1.256, 0.307)
C9: force (-2.604, 7.324, 2.287); at (2.380, -1.415, 0.565)
C10: force (3.478, 1.149, -0.433); at (3.125, -0.396, 1.057)
C11: force (-2.258, 0.944, 5.243); at (4.672, -0.555, 1.039)
F12: force (0.274, 0.653, -2.010); at (4.927, -1.256, 2.279)
F13: force (-0.194, -1.151, -0.834); at (5.296, 0.640, 1.225)
F14: force (0.963, -0.704, -1.428); at (5.163, -1.227, 0.084)
C15: force (-5.192, 0.484, 0.187); at (2.631, 0.805, 1.477)
C16: force (2.034, -4.653, -2.013); at (1.142, 1.006, 1.449)
O17: force (2.039, 1.737, -0.800); at (-3.027, 0.802, -0.522)
C18: force (-5.483, 1.423, 1.262); at (-3.797, -0.113, 0.091)
H19: force (-0.495, -0.384, 0.795); at (-1.029, -0.200, -3.293)
H20: force (1.662, -0.585, -1.065); at (-2.826, -0.148, -2.650)
H21: force (-0.065, -1.450, -0.926); at (-1.981, -1.682, -2.926)
H22: force (0.083, 0.896, -0.226); at (0.058, 1.301, -1.192)
H23: force (0.949, 1.364, 2.311); at (-1.440, 1.659, -2.211)
H24: force (0.970, -1.416, -0.003); at (-1.506, 0.974, 1.442)
H25: force (-0.718, -0.832, 0.371); at (-1.646, -0.813, 1.125)
H26: force (1.192, -0.456, -0.628); at (0.340, -2.006, 0.037)
H27: force (4.862, -9.199, -3.511); at (2.716, -2.182, 0.234)
H28: force (0.933, 0.502, 0.139); at (3.171, 1.585, 1.936)
H29: force (-0.416, 0.171, -0.015); at (0.732, 1.887, 1.896)
H30: force (3.159, -1.188, 1.117); at (-4.983, 0.253, -0.228)
H31: force (-0.107, -0.343, -1.098); at (-3.740, -0.049, 1.216)
H32: force (0.271, -1.377, -0.187); at (-3.686, -1.083, -0.299)